**Reaction enthalpies from bond strengths, computed (isolated molecules, 298.15 K, bond dissociation enthalpies in kcal/mol, ±0.5 kcal/mol)**

O=Cc1cc(C(F)(F)F)on1 + S (hydrogen sulfide) -> FC(F)(F)c1cc(S)no1 + C=O (formaldehyde): ΔH 11.1 kcal/mol
  broken: C-C in O=Cc1cc(C(F)(F)F)on1 100.8, S-H in S (hydrogen sulfide) 90.9
  formed: C-S in FC(F)(F)c1cc(S)no1 92.5, C-H in C=O (formaldehyde) 88.1